Calculated positions (Å), relaxed molecules. Atoms in the order of the SMILES, hydrogens last

CC(C)C/C(=N/O)C(N)=O:

Positions:
C1 0.015 -2.681 0.741
C2 -0.172 -1.325 0.075
C3 0.269 -1.373 -1.382
C4 0.603 -0.260 0.858
C5 0.358 1.130 0.357
N6 1.362 1.729 -0.166
O7 1.086 3.034 -0.616
C8 -1.046 1.660 0.573
N9 -1.512 2.590 -0.291
O10 -1.720 1.184 1.468
H11 -0.536 -3.456 0.209
H12 1.070 -2.963 0.744
H13 -0.333 -2.663 1.773
H14 -1.233 -1.067 0.116
H15 0.127 -0.415 -1.883
H16 1.329 -1.629 -1.451
H17 -0.296 -2.126 -1.931
H18 1.673 -0.460 0.792
H19 0.301 -0.298 1.905
H20 1.943 3.312 -0.946
H21 -0.866 3.111 -0.855
H22 -2.420 2.967 -0.089

Double bonds: C5=N6, C8=O10

COC(=O)c1cccc(OP(=O)(O)O)c1:

Positions:
C1 1.516 -1.949 -3.616
O2 1.151 -1.285 -2.401
C3 0.557 -2.078 -1.498
O4 0.344 -3.251 -1.682
C5 0.197 -1.348 -0.252
C6 -0.412 -2.068 0.774
C7 -0.763 -1.426 1.953
C8 -0.510 -0.067 2.120
C9 0.090 0.630 1.081
O10 0.396 1.983 1.212
P11 -0.734 3.034 1.538
O12 -1.461 2.884 2.791
O13 0.081 4.373 1.393
O14 -1.622 2.967 0.236
C15 0.450 0.013 -0.104
H16 2.203 -2.764 -3.408
H17 0.632 -2.347 -4.107
H18 1.990 -1.192 -4.229
H19 -0.600 -3.122 0.629
H20 -1.235 -1.979 2.751
H21 -0.782 0.454 3.027
H22 0.142 4.826 2.238
H23 -2.549 3.121 0.439
H24 0.916 0.586 -0.891

Double bonds: C3=O4, P11=O12
Aromatic bonds: C5:C6, C5:C15, C6:C7, C7:C8, C8:C9, C9:C15

CS[C@H]1C=CCC[C@@H]1c1ccc(Cl)cc1:

Positions:
C1 2.055 1.097 1.758
S2 1.103 2.227 0.723
C3 -0.490 1.348 0.581
C4 -1.577 2.383 0.487
C5 -2.613 2.292 -0.350
C6 -2.843 1.120 -1.256
C7 -1.977 -0.067 -0.855
C8 -0.534 0.382 -0.613
C9 0.413 -0.774 -0.432
C10 0.182 -1.746 0.542
C11 1.080 -2.786 0.748
C12 2.225 -2.856 -0.034
Cl13 3.353 -4.145 0.219
C14 2.475 -1.910 -1.018
C15 1.564 -0.877 -1.209
H16 2.313 0.181 1.235
H17 2.965 1.628 2.026
H18 1.504 0.865 2.668
H19 -0.601 0.785 1.514
H20 -1.480 3.243 1.138
H21 -3.338 3.097 -0.374
H22 -2.628 1.408 -2.290
H23 -3.898 0.844 -1.234
H24 -1.998 -0.839 -1.625
H25 -2.377 -0.514 0.059
H26 -0.208 0.952 -1.489
H27 -0.705 -1.693 1.160
H28 0.900 -3.535 1.505
H29 3.369 -1.982 -1.619
H30 1.764 -0.127 -1.964

Double bond: C4=C5
Aromatic bonds: C9:C10, C9:C15, C10:C11, C11:C12, C12:C14, C14:C15